## Conformers (calculated, gas phase, atoms numbered as in the SMILES, hydrogens last, ±0.1 kcal/mol)

### O=C(CC(F)(F)F)c1cccc(Cl)c1

conformer	shape	energy above the lowest (kcal/mol)
1	O1-C2-C3-C4 0°; C2-C3-C4-F5 -61°; O1-C2-C8-C9 0°	0.00
2	O1-C2-C3-C4 -93°; C2-C3-C4-F5 56°; O1-C2-C8-C9 0°	0.08
3	O1-C2-C3-C4 -92°; C2-C3-C4-F5 58°; O1-C2-C8-C9 179°	0.08

### O=C(CC1CC1)c1cccc(C(F)(F)F)c1

conformer	shape	energy above the lowest (kcal/mol)
1	O1-C2-C3-C4 4°; C2-C3-C4-C5 158°; O1-C2-C7-C8 -2°; C10-C11-C12-F13 -93°	0.00
2	O1-C2-C3-C4 104°; C2-C3-C4-C5 -75°; O1-C2-C7-C8 -4°; C10-C11-C12-F13 105°	0.01
3	O1-C2-C3-C4 -4°; C2-C3-C4-C5 -158°; O1-C2-C7-C8 -177°; C10-C11-C12-F13 -144°	0.34
4	O1-C2-C3-C4 102°; C2-C3-C4-C5 -76°; O1-C2-C7-C8 176°; C10-C11-C12-F13 29°	0.41

### O=C(CC1CC1)c1cccc(F)c1

conformer	shape	energy above the lowest (kcal/mol)
1	O1-C2-C3-C4 5°; C2-C3-C4-C5 158°; O1-C2-C7-C8 177°	0.00
2	O1-C2-C3-C4 -103°; C2-C3-C4-C5 145°; O1-C2-C7-C8 -175°	0.08
3	O1-C2-C3-C4 6°; C2-C3-C4-C5 158°; O1-C2-C7-C8 -1°	0.13
4	O1-C2-C3-C4 -82°; C2-C3-C4-C5 -156°; O1-C2-C7-C8 -176°	0.84
5	O1-C2-C3-C4 -84°; C2-C3-C4-C5 -157°; O1-C2-C7-C8 6°	0.95

### O=C(CC1CC1)c1ccccc1

conformer	shape	energy above the lowest (kcal/mol)
1	O1-C2-C3-C4 5°; C2-C3-C4-C5 88°; O1-C2-C7-C8 -2°	0.00
2	O1-C2-C3-C4 103°; C2-C3-C4-C5 -75°; O1-C2-C7-C8 -6°	0.08
3	O1-C2-C3-C4 82°; C2-C3-C4-C5 156°; O1-C2-C7-C8 175°	0.83

### O=C(CCO)c1cccc([N+](=O)[O-])c1

conformer	shape	energy above the lowest (kcal/mol)
1	O1-C2-C3-C4 -3°; C2-C3-C4-O5 64°; C3-C4-O5-H19 -69°; O1-C2-C6-C7 3°; C9-C10-N11-O12 -179°; hydrogen bond O5-H···O1 2.19 Å	0.00
2	O1-C2-C3-C4 -2°; C2-C3-C4-O5 64°; C3-C4-O5-H19 -69°; O1-C2-C6-C7 -180°; C9-C10-N11-O12 -177°; hydrogen bond O5-H···O1 2.19 Å	0.62
3	O1-C2-C3-C4 -77°; C2-C3-C4-O5 -65°; C3-C4-O5-H19 177°; O1-C2-C6-C7 -14°; C9-C10-N11-O12 3°	2.48
4	O1-C2-C3-C4 0°; C2-C3-C4-O5 180°; C3-C4-O5-H19 180°; O1-C2-C6-C7 -180°; C9-C10-N11-O12 180°	2.71

### O=C(CCc1ccccc1)c1cccc(F)c1

conformer	shape	energy above the lowest (kcal/mol)
1	O1-C2-C3-C4 -72°; C2-C3-C4-C5 -67°; C3-C4-C5-C6 91°; O1-C2-C11-C12 162°	0.00
2	O1-C2-C3-C4 -1°; C2-C3-C4-C5 -180°; C3-C4-C5-C6 -90°; O1-C2-C11-C12 -179°	0.02
3	O1-C2-C3-C4 -74°; C2-C3-C4-C5 -66°; C3-C4-C5-C6 -85°; O1-C2-C11-C12 -10°	0.06
4	O1-C2-C3-C4 -73°; C2-C3-C4-C5 -67°; C3-C4-C5-C6 -86°; O1-C2-C11-C12 -15°	0.06
5	O1-C2-C3-C4 -15°; C2-C3-C4-C5 -75°; C3-C4-C5-C6 -80°; O1-C2-C11-C12 5°	0.31